## Geometry and vibrations, calculated (isolated molecules, Å, at the energy minimum)

### CN(C)COC(=O)/C=C/Cc1ccccc1, C13H17NO2

Frequencies (harmonic, cm-1): 13, 17, 35, 44, 70, 94, 140, 160, 187, 230, 241, 263, 275, 280, 315, 371, 402, 410, 462, 478, 530, 576, 586, 628, 706, 707, 718, 765, 824, 846, 858, 859, 877, 926, 931, 967, 988, 1006, 1010, 1019, 1050, 1064, 1078, 1089, 1102, 1107, 1126, 1172, 1185, 1192, 1199, 1226, 1257, 1282, 1292, 1322, 1334, 1346, 1357, 1364, 1381, 1418, 1447, 1469, 1481, 1486, 1489, 1500, 1508, 1513, 1530, 1533, 1634, 1653, 1692, 1771, 2979, 2987, 3038, 3082, 3086, 3087, 3099, 3126, 3142, 3171, 3171, 3172, 3174, 3187, 3189, 3196, 3208
Zero-point energy: 175.2 kcal/mol
Entropy at 298.15 K (vibrations below 60 cm^-1 counted as 60): 537.6 J/(mol K)
Rotational constants (GHz): 1.137, 0.195, 0.186

33
CN(C)COC(=O)/C=C/Cc1ccccc1 C13H17NO2
C -1.2448 -3.4342 2.0351
N -0.5487 -2.7287 3.0966
C 0.8242 -3.1849 3.2369
C -0.6812 -1.3233 3.0191
O -0.1487 -0.7542 1.7784
C 1.0696 -0.1899 1.8428
O 1.7284 -0.1023 2.8530
C 1.5344 0.3265 0.5392
C 0.8422 0.2206 -0.5975
C 1.3085 0.7591 -1.9144
C 0.3316 1.7695 -2.4690
C -0.4233 1.4912 -3.6053
C -1.3371 2.4196 -4.0963
C -1.5039 3.6391 -3.4525
C -0.7541 3.9258 -2.3151
C 0.1542 2.9955 -1.8265
H -2.2724 -3.0795 1.9736
H -1.2599 -4.4982 2.2642
H -0.7692 -3.2970 1.0566
H 1.3128 -2.6367 4.0382
H 0.8205 -4.2458 3.4814
H 1.4093 -3.0463 2.3186
H -0.1678 -0.8481 3.8485
H -1.7329 -1.0538 2.9928
H 2.5046 0.8043 0.5716
H -0.1281 -0.2612 -0.5786
H 1.4083 -0.0629 -2.6261
H 2.2941 1.2116 -1.7959
H -0.2932 0.5436 -4.1120
H -1.9152 2.1892 -4.9801
H -2.2123 4.3614 -3.8321
H -0.8792 4.8725 -1.8090
H 0.7294 3.2173 -0.9363

### COc1ccc([C@H]2C=C(CCO)C2)cc1, C13H16O2

Frequencies (harmonic, cm-1): 22, 33, 43, 73, 106, 122, 164, 209, 218, 272, 296, 304, 328, 351, 408, 420, 436, 482, 533, 541, 557, 639, 667, 712, 739, 816, 825, 841, 856, 885, 915, 919, 948, 962, 976, 996, 1014, 1030, 1043, 1083, 1092, 1106, 1126, 1182, 1183, 1187, 1194, 1210, 1212, 1215, 1224, 1238, 1285, 1321, 1325, 1337, 1359, 1363, 1383, 1430, 1452, 1471, 1478, 1480, 1506, 1518, 1521, 1554, 1627, 1664, 1684, 3008, 3020, 3031, 3045, 3050, 3088, 3092, 3100, 3110, 3158, 3170, 3171, 3184, 3203, 3219, 3798
Zero-point energy: 164.6 kcal/mol
Entropy at 298.15 K (vibrations below 60 cm^-1 counted as 60): 505.3 J/(mol K)
Rotational constants (GHz): 1.236, 0.278, 0.242

31
COc1ccc([C@H]2C=C(CCO)C2)cc1 C13H16O2
C 3.3049 -3.8053 0.5823
O 2.4965 -3.3481 1.6480
C 1.8019 -2.1970 1.4389
C 1.8326 -1.4603 0.2607
C 1.0779 -0.2896 0.1631
C 0.2912 0.1623 1.2145
C -0.5655 1.3884 1.0961
C -0.3118 2.3375 -0.0572
C -1.5308 2.1855 -0.5979
C -2.2157 2.7147 -1.8068
C -2.4503 1.5988 -2.8200
O -1.2358 1.0273 -3.2705
C -1.9863 1.1842 0.4478
C 0.2822 -0.5924 2.3935
C 1.0217 -1.7548 2.5099
H 2.7069 -4.0128 -0.3068
H 3.7677 -4.7229 0.9290
H 4.0799 -3.0775 0.3350
H 2.4345 -1.7720 -0.5787
H 1.1220 0.2819 -0.7555
H -0.6335 1.8865 2.0655
H 0.5484 2.9358 -0.3286
H -1.6105 3.4977 -2.2655
H -3.1820 3.1457 -1.5313
H -2.9464 1.9902 -3.7053
H -3.0977 0.8329 -2.3805
H -0.7220 0.7944 -2.4917
H -2.8293 1.4945 1.0668
H -2.1541 0.1675 0.0909
H -0.3136 -0.2572 3.2334
H 1.0170 -2.3358 3.4211

### CC(C)(C)CC(=O)c1cccnc1, C11H15NO

Frequencies (harmonic, cm-1): 31, 46, 113, 125, 153, 210, 227, 255, 282, 285, 325, 339, 387, 392, 404, 416, 446, 485, 589, 624, 696, 718, 771, 819, 826, 911, 935, 952, 955, 957, 964, 995, 1018, 1029, 1043, 1056, 1065, 1068, 1125, 1191, 1206, 1231, 1270, 1278, 1296, 1324, 1364, 1392, 1401, 1401, 1428, 1446, 1455, 1485, 1494, 1499, 1510, 1515, 1517, 1531, 1618, 1636, 1746, 3009, 3022, 3027, 3031, 3048, 3093, 3096, 3098, 3105, 3140, 3142, 3176, 3185, 3202, 3215
Zero-point energy: 149.9 kcal/mol
Entropy at 298.15 K (vibrations below 60 cm^-1 counted as 60): 464.5 J/(mol K)
Rotational constants (GHz): 1.974, 0.400, 0.360

28
CC(C)(C)CC(=O)c1cccnc1 C11H15NO
C -0.2450 2.7407 -0.4195
C -0.6405 1.5021 -1.2222
C 0.2738 1.3395 -2.4357
C -2.0796 1.6714 -1.7105
C -0.6131 0.2479 -0.3423
C 0.7064 -0.1526 0.2804
O 1.7382 0.4644 0.1090
C 0.7181 -1.3755 1.1483
C 1.9198 -1.7701 1.7353
C 1.9317 -2.8974 2.5369
C 0.7401 -3.5927 2.7251
N -0.4210 -3.2351 2.1751
C -0.4165 -2.1447 1.4034
H -0.3621 3.6344 -1.0337
H -0.8870 2.8531 0.4568
H 0.7884 2.6834 -0.0876
H 0.0019 0.4492 -3.0063
H 0.1710 2.2015 -3.0961
H 1.3155 1.2558 -2.1374
H -2.7681 1.7923 -0.8726
H -2.4016 0.8067 -2.2931
H -2.1620 2.5549 -2.3446
H -1.3334 0.3641 0.4749
H -0.9680 -0.6102 -0.9238
H 2.8099 -1.1859 1.5505
H 2.8400 -3.2393 3.0108
H 0.7157 -4.4780 3.3471
H -1.3725 -1.8800 0.9717

### CO[C@H]1C[C@H](CCO)[C@@](C)([Si](C)(C)C)S1, C11H24O2SSi

Frequencies (harmonic, cm-1): 4, 45, 58, 70, 79, 114, 125, 144, 156, 157, 173, 184, 192, 205, 211, 220, 242, 251, 258, 281, 288, 293, 300, 329, 365, 381, 428, 462, 522, 612, 636, 643, 679, 694, 700, 746, 759, 766, 780, 796, 852, 860, 862, 882, 882, 956, 1000, 1024, 1035, 1078, 1080, 1110, 1124, 1134, 1144, 1175, 1183, 1205, 1238, 1239, 1248, 1271, 1285, 1286, 1293, 1311, 1329, 1334, 1363, 1380, 1390, 1410, 1456, 1458, 1460, 1462, 1467, 1470, 1474, 1477, 1478, 1496, 1497, 1500, 1510, 1519, 1533, 3001, 3001, 3024, 3025, 3027, 3027, 3028, 3031, 3042, 3052, 3056, 3067, 3095, 3102, 3106, 3107, 3108, 3108, 3111, 3113, 3115, 3124, 3145, 3858
Zero-point energy: 211.6 kcal/mol
Entropy at 298.15 K (vibrations below 60 cm^-1 counted as 60): 611.7 J/(mol K)
Rotational constants (GHz): 0.495, 0.418, 0.296

39
CO[C@H]1C[C@H](CCO)[C@@](C)([Si](C)(C)C)S1 C11H24O2SSi
C -2.8307 1.5726 -2.3663
O -2.4585 0.4735 -1.5623
C -2.4155 0.7856 -0.1933
C -2.0890 -0.4841 0.5593
C -0.5885 -0.7178 0.3795
C -0.0705 -1.9103 1.1793
C -0.5451 -3.2321 0.6154
O 0.0427 -4.2634 1.3978
C 0.1280 0.6129 0.7274
C 0.4215 0.7557 2.2237
Si 1.6768 0.9121 -0.3357
C 2.3727 2.5932 0.0914
C 2.9790 -0.3884 0.0174
C 1.2389 0.8472 -2.1495
S -1.0756 1.9393 0.2609
H -3.8281 1.9327 -2.0961
H -2.1153 2.3918 -2.2620
H -2.8383 1.2256 -3.3951
H -3.3571 1.2482 0.1170
H -2.3263 -0.3518 1.6166
H -2.6876 -1.3051 0.1656
H -0.4317 -0.9202 -0.6846
H -0.3901 -1.8394 2.2204
H 1.0199 -1.9245 1.1821
H -1.6357 -3.2988 0.6532
H -0.2375 -3.3187 -0.4319
H -0.2722 -5.1080 1.0734
H -0.4722 0.5741 2.8227
H 1.1975 0.0578 2.5435
H 0.7641 1.7649 2.4489
H 3.2468 2.8071 -0.5261
H 1.6389 3.3811 -0.0829
H 2.6857 2.6461 1.1349
H 3.2116 -0.4625 1.0807
H 3.9033 -0.1315 -0.5040
H 2.6717 -1.3757 -0.3299
H 0.5145 1.6199 -2.4045
H 2.1366 1.0067 -2.7499
H 0.8152 -0.1158 -2.4369

### CO[C@H]1C[C@@H](CCO)[C@](C)([Si](C)(C)C)S1, C11H24O2SSi

Frequencies (harmonic, cm-1): 27, 33, 42, 86, 100, 116, 138, 146, 155, 161, 178, 186, 196, 210, 211, 216, 242, 250, 268, 272, 288, 291, 308, 348, 382, 419, 440, 460, 499, 596, 623, 652, 682, 693, 702, 711, 746, 770, 786, 824, 861, 862, 866, 889, 912, 952, 981, 1000, 1051, 1058, 1098, 1108, 1130, 1137, 1146, 1178, 1183, 1185, 1226, 1243, 1258, 1283, 1288, 1288, 1295, 1300, 1321, 1348, 1374, 1386, 1402, 1410, 1452, 1457, 1459, 1462, 1469, 1471, 1474, 1476, 1483, 1489, 1497, 1501, 1509, 1519, 1532, 3001, 3011, 3023, 3024, 3025, 3025, 3028, 3037, 3049, 3052, 3068, 3071, 3092, 3099, 3103, 3104, 3106, 3107, 3108, 3113, 3117, 3121, 3146, 3860
Zero-point energy: 211.9 kcal/mol
Entropy at 298.15 K (vibrations below 60 cm^-1 counted as 60): 605.2 J/(mol K)
Rotational constants (GHz): 0.526, 0.414, 0.282

39
CO[C@H]1C[C@@H](CCO)[C@](C)([Si](C)(C)C)S1 C11H24O2SSi
C 2.8499 -2.8822 2.0551
O 2.7851 -1.7139 1.2644
C 1.7398 -0.8544 1.6500
C 1.8766 0.4380 0.8451
C 0.5409 0.8011 0.1897
C 0.7081 1.7889 -0.9617
C 1.2315 3.1380 -0.5151
O 0.2990 3.6812 0.4135
C -0.1474 -0.5228 -0.2111
C 0.5322 -1.2154 -1.3980
Si -2.0285 -0.3563 -0.4813
C -2.3971 0.1341 -2.2517
C -2.7219 0.9200 0.6891
C -2.8338 -2.0163 -0.1796
S 0.0658 -1.5207 1.3054
H 3.7106 -3.4491 1.7142
H 1.9458 -3.4837 1.9364
H 2.9757 -2.6303 3.1126
H 1.7894 -0.6922 2.7305
H 2.2330 1.2441 1.4854
H 2.6405 0.2566 0.0870
H -0.0838 1.2741 0.9485
H -0.2519 1.9491 -1.4559
H 1.3952 1.3845 -1.7087
H 1.3350 3.7958 -1.3819
H 2.2162 3.0322 -0.0509
H 0.6119 4.5428 0.6914
H 0.0760 -2.1881 -1.5830
H 1.5922 -1.3855 -1.2055
H 0.4333 -0.6207 -2.3082
H -2.0112 1.1197 -2.5107
H -3.4791 0.1563 -2.3974
H -1.9860 -0.5861 -2.9602
H -3.8093 0.9573 0.6026
H -2.4750 0.6726 1.7224
H -2.3330 1.9175 0.4787
H -2.3870 -2.7962 -0.7987
H -3.8965 -1.9661 -0.4246
H -2.7420 -2.3239 0.8622

### N#CC=N, C2H2N2

Frequencies (harmonic, cm-1): 226, 324, 610, 826, 921, 1126, 1248, 1424, 1640, 2272, 3168, 3464
Zero-point energy: 24.7 kcal/mol
Entropy at 298.15 K (vibrations below 60 cm^-1 counted as 60): 272.0 J/(mol K)
Rotational constants (GHz): 54.004, 5.099, 4.659

6
N#CC=N C2H2N2
N 0.4824 -1.1536 1.7789
C 0.3722 -0.6200 0.7574
C 0.2177 0.0540 -0.5158
N -0.7056 0.8897 -0.7746
H 0.9487 -0.1897 -1.2775
H -1.3155 1.0196 0.0315